Conformers of CC(=O)N[C@@H]1CC[C@H](COC(F)(F)F)[C@H](C(N)=O)C1, computed (gas phase, atoms numbered as in the SMILES, hydrogens last, ±0.4 kJ/mol)

{"conformer": "1", "shape": "C1-C2-N4-C5 178°; C2-N4-C5-C6 -162°; C7-C8-C9-O10 58°; C8-C9-O10-C11 -170°; C9-O10-C11-F12 -177°; N4 on C5 equatorial; C9 on C8 axial; C16 on C15 equatorial", "delta_e_kj_per_mol": 0.0}
{"conformer": "2", "shape": "C1-C2-N4-C5 180°; C2-N4-C5-C6 -164°; C7-C8-C9-O10 57°; C8-C9-O10-C11 -174°; C9-O10-C11-F12 -178°; N4 on C5 equatorial; C9 on C8 axial; C16 on C15 equatorial", "delta_e_kj_per_mol": 0.1}
{"conformer": "3", "shape": "C1-C2-N4-C5 -179°; C2-N4-C5-C6 -161°; C7-C8-C9-O10 -64°; C8-C9-O10-C11 -180°; C9-O10-C11-F12 -180°; N4 on C5 equatorial; C9 on C8 axial; C16 on C15 equatorial", "delta_e_kj_per_mol": 0.7}
{"conformer": "4", "shape": "C1-C2-N4-C5 -177°; C2-N4-C5-C6 -157°; C7-C8-C9-O10 54°; C8-C9-O10-C11 104°; C9-O10-C11-F12 -177°; N4 on C5 equatorial; C9 on C8 axial; C16 on C15 equatorial", "delta_e_kj_per_mol": 2.3}
{"conformer": "5", "shape": "C1-C2-N4-C5 -179°; C2-N4-C5-C6 -78°; C7-C8-C9-O10 155°; C8-C9-O10-C11 174°; C9-O10-C11-F12 61°; N4 on C5 equatorial; C9 on C8 axial; C16 on C15 equatorial", "delta_e_kj_per_mol": 3.7}